## Reaction thermochemistry, computed (isolated molecules, 298.15 K, machine-learned potential, ±2 kJ/mol)

reaction                                                  ΔH (kJ/mol)
CCCc1coc(S)n1 -> Sc1nc(C2CC2)co1 + [H][H]                 159.8
CC(C)c1coc(S)n1 -> Sc1nc(C2CC2)co1 + [H][H]               165.1
ONc1nc(Cl)cs1 + Cl -> ONc1nccs1 + ClCl                    116.5
O=[N+]([O-])c1cnc(NO)s1 + O -> ONc1nccs1 + O[N+](=O)[O-]  107.0